Reaction enthalpies from bond strengths (computed, isolated molecules, 298.15 K, bond dissociation enthalpies in kJ/mol, ±1.9 kJ/mol)

CCCC=O + O -> O=CCO + CC: ΔH 48 kJ/mol
  broken: C-C in CCCC=O 344, O-H in O 496
  formed: C-O in O=CCO 369, C-H in CC 423

CCCCC#N + BrBr -> CCCC(Br)C#N + Br: ΔH -29 kJ/mol
  broken: C-H in CCCCC#N 390, Br-Br in BrBr 192
  formed: C-Br in CCCC(Br)C#N 246, H-Br in Br 365

CCCCC(=O)O + F -> O=C(O)CCCCF + [H][H]: ΔH 84 kJ/mol
  broken: C-H in CCCCC(=O)O 424, F-H in F 570
  formed: C-F in O=C(O)CCCCF 475, H-H in [H][H] 435

CCCCC(C)(C)C + Br -> CCC(Br)CC(C)(C)C + [H][H]: ΔH 51 kJ/mol
  broken: C-H in CCCCC(C)(C)C 411, Br-H in Br 365
  formed: C-Br in CCC(Br)CC(C)(C)C 290, H-H in [H][H] 435

CCCCC(C)=O + BrBr -> Br + CC(=O)CCC(C)Br: ΔH -64 kJ/mol
  broken: H-C in CCCCC(C)=O 414, Br-Br in BrBr 192
  formed: H-Br in Br 365, C-Br in CC(=O)CCC(C)Br 305

CCCCCCl + C -> CC(C)CCCCl + [H][H]: ΔH 48 kJ/mol
  broken: C-H in CCCCCCl 413, C-H in C 438
  formed: C-C in CC(C)CCCCl 368, H-H in [H][H] 435

CCCCCN + CCl -> CCCCCCN + Cl: ΔH -29 kJ/mol
  broken: C-H in CCCCCN 425, C-Cl in CCl 350
  formed: C-C in CCCCCCN 373, H-Cl in Cl 431